**Geometry and vibrations of C#Cc1ccnc(OC(C)=O)n1, C8H6N2O2, computed (isolated molecules, Å, at the energy minimum)**

Vibrational wavenumbers, cm⁻¹: 21, 59, 91, 97, 133, 143, 238, 331, 350, 431, 463, 483, 559, 566, 611, 645, 667, 671, 719, 762, 813, 860, 918, 986, 1006, 1010, 1045, 1071, 1118, 1215, 1233, 1264, 1325, 1403, 1419, 1474, 1481, 1487, 1590, 1624, 1833, 2178, 3069, 3146, 3186, 3191, 3232, 3460
Zero-point energy: 333.0 kJ/mol
Entropy at 298.15 K (vibrations below 60 cm^-1 counted as 60): 437.0 J/(mol K)
Rotational constants (GHz): 1.949, 0.590, 0.498

18
C#Cc1ccnc(OC(C)=O)n1 C8H6N2O2
O -0.3966 0.8909 -1.3805
C 0.9859 -1.3797 0.8783
N 0.2216 -0.8937 -0.1098
C 1.8591 -0.5656 1.5958
C 0.3606 0.3976 -0.3441
O -1.9957 1.3852 0.1270
C 0.8760 -2.7767 1.1761
H 2.5644 1.4638 1.7359
C -1.6185 1.3849 -1.0083
C -2.3566 1.8947 -2.2033
H 0.7387 -4.9790 1.6968
H -2.4756 1.0910 -2.9264
H -1.7779 2.6853 -2.6759
N 1.1559 1.2718 0.2489
C 1.9067 0.7693 1.2311
H 2.4668 -0.9639 2.3925
H -3.3245 2.2705 -1.8931
C 0.8097 -3.9463 1.4591